# Computed tautomers (gas phase, 298.15 K, ±1.2 to 3 kJ/mol)

tautomer A: tautomer B; ΔH (A to B) (kJ/mol); ΔG (A to B) (kJ/mol)
C=CCC(=S)OCCC#N: C=CC=C(S)OCCC#N; 38.5; 37.0
CC(C)(C)CNC(=O)NCF: CC(C)(C)CNC(O)=NCF; 62.3; 61.3
CC(C)(C)CNC(=O)NCF: CC(C)(C)CN=C(O)NCF; 69.4; 70.3
CC(=O)c1cocc1C#N: C=C(O)c1cocc1C#N; 42.9; 44.6
CC#CC(C)CC=O: CC#CC(C)C=CO; 31.8; 33.6
C=CCCN(C)C(=O)COC(F)(F)F: C=CCCN(C)C(O)=COC(F)(F)F; 90.2; 90.4
O=C1CC1CO: OCC1=C(O)C1; 92.8; 89.8
O=C1CC1CO: OCC1C=C1O; 90.9; 89.2
O=CCC(=O)OCCO: O=C(C=CO)OCCO; -7.8; -7.0
CS(=O)(=O)COC(=O)NCBr: CS(=O)(=O)COC(O)=NCBr; 82.1; 81.7
CCNc1nc(CC(=O)O)ncc1C(N)=O: CCNC1=C(C(N)=O)C=NC(=CC(=O)O)N1; 19.9; 22.0
CCNc1nc(CC(=O)O)ncc1C(N)=O: CCN=c1nc(C=C(O)O)[nH]cc1C(N)=O; 93.0; 96.7
CCNc1nc(CC(=O)O)ncc1C(N)=O: CCN=c1[nH]c(C=C(O)O)ncc1C(N)=O; 80.7; 84.1
CCNc1nc(CC(=O)O)ncc1C(N)=O: CCNC1=C(C(=N)O)C=NC(=CC(=O)O)N1; 75.7; 80.4
CC(=O)OCC(C)(C)C=O: C=C(O)OCC(C)(C)C=O; 108.0; 113.4
CC(C)(CC(N)=O)C(F)(F)F: CC(C)(CC(=N)O)C(F)(F)F; 49.7; 52.6
CC(C)(CC(N)=O)C(F)(F)F: CC(C)(C=C(N)O)C(F)(F)F; 98.0; 100.7
O=C(NCBr)c1cccc(Cl)c1: OC(=NCBr)c1cccc(Cl)c1; 47.2; 48.2